## Isomers of C7H7NO2S (computed, gas phase, 298.15 K, ±0.5 kcal/mol)

isomer	relative enthalpy (kcal/mol)
C=C[C@H](C#N)S/C=C\C(=O)O	34.4
N=C(Cc1cccs1)C(=O)O	10.0
CSc1cc(C(=O)O)ccn1	0.0